Calculated conformers (gas phase, atoms numbered as in the SMILES, hydrogens last, from a machine-learned potential, ±0.4 kJ/mol)

N[C@@H]1C[C@@H](S(N)(=O)=O)C[C@@H]2CCCC[C@H]2CO1

{"conformer": "1", "shape": "H18-N1-C2-C3 -175°; C3-C4-S5-N6 -63°; C4-S5-N6-H24 -116°; C9 on C10 equatorial; C16 on C15 equatorial", "delta_e_kj_per_mol": 0.00}
{"conformer": "2", "shape": "H18-N1-C2-C3 -174°; C3-C4-S5-N6 -63°; C4-S5-N6-H24 70°; C9 on C10 equatorial; C16 on C15 equatorial", "delta_e_kj_per_mol": 5.13}
{"conformer": "3", "shape": "H18-N1-C2-C3 180°; C3-C4-S5-N6 65°; C4-S5-N6-H24 -114°; C9 on C10 equatorial; C16 on C15 equatorial", "delta_e_kj_per_mol": 9.99}
{"conformer": "4", "shape": "H18-N1-C2-C3 61°; C3-C4-S5-N6 -174°; C4-S5-N6-H24 -120°; C9 on C10 equatorial; C16 on C15 equatorial", "delta_e_kj_per_mol": 13.45}
{"conformer": "5", "shape": "H18-N1-C2-C3 73°; C3-C4-S5-N6 -170°; C4-S5-N6-H24 -117°; C9 on C10 equatorial; C16 on C15 equatorial", "delta_e_kj_per_mol": 16.20}

N[C@@H]1C[C@@H](S(N)(=O)=O)C[C@H]2CCCC[C@@H]2CO1

{"conformer": "1", "shape": "H18-N1-C2-C3 179°; C3-C4-S5-N6 -57°; C4-S5-N6-H24 117°; C9 on C10 equatorial; C16 on C15 equatorial", "delta_e_kj_per_mol": 0.00}
{"conformer": "2", "shape": "H18-N1-C2-C3 178°; C3-C4-S5-N6 75°; C4-S5-N6-H24 -127°; C9 on C10 equatorial; C16 on C15 equatorial", "delta_e_kj_per_mol": 1.61}
{"conformer": "3", "shape": "H18-N1-C2-C3 -178°; C3-C4-S5-N6 -173°; C4-S5-N6-H24 112°; C9 on C10 equatorial; C16 on C15 equatorial", "delta_e_kj_per_mol": 5.35}
{"conformer": "4", "shape": "H18-N1-C2-C3 40°; C3-C4-S5-N6 -175°; C4-S5-N6-H24 -117°; C9 on C10 equatorial; C16 on C15 equatorial", "delta_e_kj_per_mol": 12.05}
{"conformer": "5", "shape": "H18-N1-C2-C3 175°; C3-C4-S5-N6 62°; C4-S5-N6-H24 119°; C9 on C10 equatorial; C16 on C15 equatorial", "delta_e_kj_per_mol": 13.82}

N[C@@H]1C[C@@H](S(N)(=O)=O)C[C@H]2CCCC[C@H]2CO1

{"conformer": "1", "shape": "H18-N1-C2-C3 53°; C3-C4-S5-N6 -174°; C4-S5-N6-H24 -120°; C9 on C10 axial; C16 on C15 equatorial", "delta_e_kj_per_mol": 0.00}
{"conformer": "2", "shape": "H18-N1-C2-C3 64°; C3-C4-S5-N6 67°; C4-S5-N6-H24 120°; C9 on C10 axial; C16 on C15 equatorial", "delta_e_kj_per_mol": 8.39}
{"conformer": "3", "shape": "H18-N1-C2-C3 176°; C3-C4-S5-N6 -64°; C4-S5-N6-H24 124°; C9 on C10 axial; C16 on C15 equatorial", "delta_e_kj_per_mol": 9.77}
{"conformer": "4", "shape": "H18-N1-C2-C3 62°; C3-C4-S5-N6 63°; C4-S5-N6-H24 117°; C9 on C10 equatorial; C16 on C15 axial", "delta_e_kj_per_mol": 11.83}
{"conformer": "5", "shape": "H18-N1-C2-C3 176°; C3-C4-S5-N6 -63°; C4-S5-N6-H24 114°; C9 on C10 axial; C16 on C15 equatorial", "delta_e_kj_per_mol": 12.79}

N[C@@H]1C[C@H](S(N)(=O)=O)C[C@@H]2CCCC[C@@H]2CO1

{"conformer": "1", "shape": "H18-N1-C2-C3 62°; C3-C4-S5-N6 -66°; C4-S5-N6-H24 -117°; C9 on C10 equatorial; C16 on C15 axial", "delta_e_kj_per_mol": 0.00}
{"conformer": "2", "shape": "H18-N1-C2-C3 60°; C3-C4-S5-N6 175°; C4-S5-N6-H24 117°; C9 on C10 equatorial; C16 on C15 axial", "delta_e_kj_per_mol": 1.25}
{"conformer": "3", "shape": "H18-N1-C2-C3 61°; C3-C4-S5-N6 -64°; C4-S5-N6-H24 -119°; C9 on C10 axial; C16 on C15 equatorial", "delta_e_kj_per_mol": 5.72}
{"conformer": "4", "shape": "H18-N1-C2-C3 61°; C3-C4-S5-N6 61°; C4-S5-N6-H24 -115°; C9 on C10 axial; C16 on C15 equatorial", "delta_e_kj_per_mol": 5.90}
{"conformer": "5", "shape": "H18-N1-C2-C3 61°; C3-C4-S5-N6 177°; C4-S5-N6-H24 -118°; C9 on C10 axial; C16 on C15 equatorial", "delta_e_kj_per_mol": 6.60}